Calculated geometry (isolated molecules, Å, at the energy minimum):

FC[C@H]1CCC=C[C@H]1c1ccc(Cl)cc1, C13H14ClF

Rotational constants (GHz): 0.948, 0.308, 0.263

29
C13H14ClF
C 0.18 0.51 -2.29
F 0.57 1.84 -2.44
C 0.73 0.51 0.63
H -0.02 -1.25 1.61
H 1.06 -0.05 -1.95
H -0.66 -1.63 -0.69
H -1.59 -1.47 -2.18
H -1.74 1.26 1.97
C 3.23 -0.35 1.52
C 3.13 0.83 0.80
H -2.95 -2.12 -0.09
C -0.95 0.41 -1.30
C -2.73 -1.10 -0.38
H -0.53 2.06 -0.02
H 4.02 1.41 0.60
C -2.68 -0.23 0.84
C 2.10 -1.11 1.81
H -1.78 1.01 -1.69
H -3.46 -0.36 1.58
C 1.88 1.25 0.36
C -1.43 -1.04 -1.18
H -3.57 -0.78 -1.01
C -1.73 0.69 1.05
Cl 4.78 -0.89 2.08
H 1.80 2.17 -0.21
H -0.13 0.14 -3.27
C -0.61 0.98 0.09
H 2.20 -2.02 2.38
C 0.86 -0.67 1.36

FC[C@H]1CCC=C[C@@H]1c1ccc(Cl)cc1, C13H14ClF

Rotational constants (GHz): 1.113, 0.270, 0.236

29
C13H14ClF
H 3.16 -0.49 0.11
H 0.13 2.61 0.98
Cl -1.39 4.23 -3.32
C -0.56 1.01 -0.26
H -0.33 4.38 -0.69
H -1.32 -0.35 -1.75
C 2.26 0.06 0.39
H 2.18 -2.54 1.03
F 2.46 0.55 1.68
C -1.10 0.69 -1.51
H -1.77 1.42 -3.42
H 0.21 -3.59 0.09
C -0.29 2.34 0.02
C -1.25 -2.35 1.02
H 1.24 -1.74 2.28
C -1.08 3.00 -2.15
C 1.22 -2.06 1.24
C -0.23 -0.08 0.74
C 1.05 -0.83 0.35
H -2.14 -2.97 1.12
C -0.54 3.34 -0.91
C -1.39 -1.03 0.91
H 0.94 -1.17 -0.69
H -2.38 -0.59 0.94
H 0.09 -3.81 1.82
H -0.04 0.42 1.70
H 2.15 0.93 -0.27
C -1.36 1.67 -2.46
C 0.08 -3.05 1.03

C#Cn1ccc([N+](=O)[O-])c1/C(=N\O)NS(=O)(=O)[C@H]1CCCSC1, C12H14N4O5S2

Rotational constants (GHz): 0.372, 0.154, 0.129

37
C12H14N4O5S2
C -0.34 0.82 -2.56
N 1.32 0.36 -0.85
C -1.17 0.08 -3.36
O 0.50 2.13 1.54
H -0.97 -1.66 0.64
C -0.44 1.75 -4.62
O 2.13 0.23 -1.99
C 0.12 0.66 -1.17
S -0.50 1.12 1.43
N -0.83 0.91 -0.18
H 2.99 0.05 -1.60
H -1.70 -1.43 2.24
N 0.10 1.86 -3.35
H 0.82 -3.64 4.32
C 0.51 -0.27 3.49
H -0.21 2.49 -5.37
C -0.75 -1.58 1.71
C -1.24 0.65 -4.66
H 1.39 -1.35 5.12
C 0.32 -2.76 3.91
N -1.87 -1.10 -2.94
H 1.12 -0.54 1.42
S -0.02 -3.16 2.18
C 1.18 -1.52 4.06
H -0.43 -0.08 4.02
H -1.81 0.27 -5.49
H -0.63 -2.64 4.44
H 1.15 0.60 3.63
H -1.75 0.53 -0.35
C 1.61 3.76 -2.55
O -2.45 -1.75 -3.80
O -1.79 1.28 2.01
O -1.84 -1.38 -1.74
C 0.20 -0.42 2.00
C 0.91 2.86 -2.94
H 2.14 -1.68 3.56
H 2.23 4.55 -2.20

ONc1nc2c(C(F)(F)F)cccc2o1, C8H5F3N2O2

Rotational constants (GHz): 1.053, 0.421, 0.320

20
C8H5F3N2O2
C -1.78 -0.89 0.38
H 1.95 -1.98 1.50
H 3.65 -0.39 0.58
C 1.67 -1.14 0.89
C 2.21 0.85 -0.41
C -0.07 0.20 -0.20
F -0.23 1.87 -2.62
C 0.87 1.09 -0.70
H -3.73 -0.74 0.22
O -3.32 -1.91 1.77
N -3.03 -1.44 0.46
O -0.77 -1.59 0.94
N -1.46 0.17 -0.29
C 0.35 -0.88 0.57
H 2.96 1.53 -0.79
C 2.60 -0.24 0.38
H -3.43 -2.85 1.64
F -0.36 3.08 -0.85
F 1.49 2.98 -1.95
C 0.44 2.26 -1.53